Enthalpies of isomers (computed, isolated molecules, 298.15 K)

**C10H14N2 (±0.2 kcal/mol)**

isomer: enthalpy above the lowest of these (kcal/mol)
Cc1ccc(/C=N\CCN)cc1: 5.6
Cc1ccc(/C=N/CCN)cc1: 0.0

**C13H15NO (±0.7 kcal/mol)**

CN(C)c1cc2ccc(C3CC3)cc2o1: 50.2
CC(=O)NCC=C=Cc1ccc(C)cc1: 39.0
C=C(C)CC(=O)/N=C/c1ccc(C)cc1: 32.1
N#CC[C@H](CC=O)CCc1ccccc1: 26.6
CC(C)(C)c1ccc2ccc(O)nc2c1: 0.0

**C11H15N3O2 (±0.7 kcal/mol)**

C#Cc1noc(CO[C@H]2CCCN(C)C2)n1: 112.6
O=[N+]([O-])N1CCN(Cc2ccccc2)CC1: 107.4
O=C(Nc1ccnnc1)[C@H]1CCCCOC1: 55.0
CO/C(CNC(C)=O)=N/Cc1ccncc1: 33.0
CC(=O)N[C@H](O)C[C@@H]1CNc2ncccc21: 10.7
CN(C)CC(=O)Nc1cccc(C(N)=O)c1: 10.2
CN(C)[C@H](NC(=O)c1ccccc1)C(N)=O: 8.7
CC(=O)N[C@H](N)C(=O)NCc1ccccc1: 0.0

**C12H20ClFN2OS (±0.3 kcal/mol)**

CC(=O)C[C@](C)(CCl)[C@]12NCC[C@@H]1[C@](F)(S)CN2: 27.0
CC(=O)C[C@](C)(CCl)[C@]12NCC[C@@H]1[C@@](F)(S)CN2: 25.5
CC(=O)C[C@](C)(CCl)[C@]12NCC[C@H]1[C@](F)(S)CN2: 0.1
CC(=O)C[C@](C)(CCl)[C@]12NCC[C@H]1[C@@](F)(S)CN2: 0.0

**C12H12N4 (±0.3 kcal/mol)**

NCc1ncc(/C=C\c2ccccc2)nn1: 3.1
NCc1ncc(/C=C/c2ccccc2)nn1: 0.0

**C14H26FN3O3S (±0.3 kcal/mol)**

CN(C)[C@H]1CCC[C@@](CCC(N)=O)(OCCF)[C@]1(S)/C=N/O: 5.4
CN(C)[C@H]1CCC[C@](CCC(N)=O)(OCCF)[C@@]1(S)/C=N\O: 3.5
CN(C)[C@H]1CCC[C@](CCC(N)=O)(OCCF)[C@]1(S)/C=N\O: 0.7
CN(C)[C@H]1CCC[C@](CCC(N)=O)(OCCF)[C@]1(S)/C=N/O: 0.0

**C7H9F3N4O3 (±0.7 kcal/mol)**

CO[C@H]1NCC[C@]1(Oc1nnno1)C(F)(F)F: 52.0
NNc1[nH]c(OC(F)(F)F)nc1C(=O)CCO: 0.0

**C8H12O5 (±0.2 kcal/mol)**

CC(=O)O/C=C\C(=O)OCCCO: 2.0
CC(=O)O/C=C/C(=O)OCCCO: 0.0